## Computed conformers of CS[C@@H]1CNc2nc[nH]c2C1 (isolated molecules, atoms numbered as in the SMILES, hydrogens last, ±0.1 kcal/mol)

conformer	shape	energy above the lowest (kcal/mol)
1	C1-S2-C3-C4 -74°	0.00
2	C1-S2-C3-C4 -175°	0.86
3	C1-S2-C3-C4 56°	1.02
4	C1-S2-C3-C4 -159°	1.67
5	C1-S2-C3-C4 -47°	1.88